Distorted molecules: calculated positions (Å), displacements from the relaxed shape (Å), forces (eV/Å, ±0.009) and work on the way back, half of force times distance (eV); atoms in the order of the SMILES, hydrogens last

C=C[C@@H]1C=CCC[C@H]1c1ccncc1:

atom	x (Å)	y (Å)	z (Å)	dx (Å)	dy (Å)	dz (Å)	Fx (eV/Å)	Fy (eV/Å)	Fz (eV/Å)	work (eV)
C1	-2.768	-1.360	0.103	-0.041	-0.001	0.013	2.475	1.249	0.452	0.048
C2	-2.125	-0.167	0.132	0.055	-0.022	0.000	-2.413	0.873	-1.300	0.076
C3	-0.886	0.216	0.852	0.047	0.014	-0.040	-1.168	-2.025	1.512	0.072
C4	-1.195	1.265	1.860	0.017	-0.044	-0.018	-1.482	1.467	0.805	0.052
C5	-0.497	2.389	2.013	-0.080	0.025	-0.052	2.544	-0.122	0.712	0.122
C6	0.925	2.530	1.366	0.035	-0.016	0.012	-2.425	-1.183	1.451	0.024
C7	1.337	1.224	0.761	-0.013	-0.026	0.060	0.391	2.452	-5.051	0.186
C8	0.191	0.614	-0.105	-0.009	0.012	-0.030	1.223	0.034	1.574	0.029
C9	0.641	-0.558	-0.877	-0.018	0.013	0.019	0.784	-1.620	-0.714	0.024
C10	1.263	-1.655	-0.291	-0.019	0.019	0.023	1.052	-1.812	-2.242	0.053
C11	1.764	-2.755	-1.160	0.081	-0.021	-0.044	-2.529	2.828	-0.249	0.127
N12	1.522	-2.757	-2.508	0.012	0.018	-0.067	1.259	-1.177	2.544	0.088
C13	0.899	-1.702	-3.008	-0.015	0.016	-0.015	1.119	-1.520	1.067	0.029
C14	0.487	-0.678	-2.255	0.008	-0.068	0.019	-1.313	3.348	0.243	0.117
H15	-3.594	-1.570	-0.513	0.028	-0.017	-0.030	-0.925	-0.029	-0.398	0.007
H16	-2.236	-2.168	0.578	0.048	0.021	-0.045	-0.271	-0.430	0.196	0.015
H17	-2.595	0.719	-0.402	0.045	0.048	0.015	0.453	-1.151	0.469	0.014
H18	-0.648	-0.721	1.433	-0.031	-0.029	-0.009	0.454	0.713	-0.508	0.015
H19	-2.147	1.264	2.438	-0.014	0.038	-0.004	0.645	-0.630	-0.683	0.015
H20	-0.717	3.164	2.759	-0.001	0.035	-0.012	-0.384	-0.442	-0.434	0.005
H21	1.657	2.858	2.071	0.013	-0.042	0.012	0.296	0.346	0.624	0.002
H22	0.707	3.306	0.706	-0.083	-0.025	0.108	0.584	1.293	-1.778	0.136
H23	1.633	0.542	1.440	-0.063	-0.014	-0.030	1.048	-2.146	2.429	0.054
H24	2.210	1.424	0.023	0.020	-0.009	-0.008	-1.090	-0.446	1.288	0.014
H25	-0.182	1.391	-0.730	0.024	0.036	0.031	-0.351	0.562	-0.770	0.006
H26	1.411	-1.679	0.756	-0.047	0.039	0.003	0.294	-0.266	0.892	0.011
H27	2.195	-3.627	-0.730	0.027	-0.032	-0.055	0.453	-0.430	0.183	-0.008
H28	0.851	-1.766	-4.032	0.074	-0.009	0.035	-0.645	0.427	-2.244	0.065
H29	0.043	0.181	-2.755	0.045	-0.031	0.033	-0.081	-0.162	-0.070	0.000

Sum of the work: 1.399 eV. Energy above the relaxed shape: 1.411 eV

Cc1ccc(C(=O)/C=C/[C@@H](O)CCO)cc1:

atom	x (Å)	y (Å)	z (Å)	dx (Å)	dy (Å)	dz (Å)	Fx (eV/Å)	Fy (eV/Å)	Fz (eV/Å)	work (eV)
C1	-1.977	-4.760	3.031	0.000	0.000	0.000	0.011	-0.004	-0.003	0.000
C2	-1.683	-3.388	2.497	0.000	0.000	0.000	-0.022	0.027	0.025	0.000
C3	-0.715	-3.186	1.519	0.000	0.000	0.000	0.028	-0.040	-0.029	0.000
C4	-0.456	-1.915	1.016	0.000	0.000	0.000	-0.010	0.017	0.017	0.000
C5	-1.174	-0.815	1.480	0.000	0.000	0.000	-0.003	0.006	0.004	0.000
C6	-0.970	0.569	0.959	0.000	0.000	0.000	0.027	-0.003	-0.013	0.000
O7	-1.776	1.447	1.221	0.000	0.000	0.000	-0.006	0.004	0.005	0.000
C8	0.228	0.847	0.125	0.000	0.000	0.000	-0.027	-0.012	0.013	0.000
C9	0.349	2.022	-0.496	0.000	0.000	0.000	0.002	-0.017	-0.003	0.000
C10	1.501	2.405	-1.362	0.000	0.000	0.000	0.040	0.153	0.063	0.000
O11	2.470	1.378	-1.333	0.000	0.000	0.000	0.005	-0.028	-0.046	0.000
C12	1.022	2.698	-2.786	0.000	0.000	0.000	1.650	5.205	2.561	0.000
C13	2.065	3.393	-3.634	0.000	0.000	0.000	0.004	0.139	0.054	0.000
O14	3.210	2.544	-3.730	0.000	0.000	0.000	0.027	-0.018	-0.007	0.000
C15	-2.152	-1.012	2.460	0.000	0.000	0.000	-0.013	-0.017	0.010	0.000
C16	-2.396	-2.278	2.964	0.000	0.000	0.000	0.023	-0.007	-0.026	0.000
H17	-2.949	-5.108	2.682	0.000	0.000	0.000	-0.002	-0.007	0.003	0.000
H18	-1.226	-5.477	2.707	0.000	0.000	0.000	-0.007	0.005	0.000	0.000
H19	-2.001	-4.757	4.120	0.000	0.000	0.000	-0.002	0.001	0.004	0.000
H20	-0.154	-4.033	1.142	0.000	0.000	0.000	-0.013	0.021	0.012	0.000
H21	0.299	-1.796	0.253	0.000	0.000	0.000	0.012	-0.005	-0.017	0.000
H22	1.007	0.108	0.025	0.000	0.000	0.000	0.007	-0.001	-0.004	0.000
H23	-0.440	2.755	-0.377	0.000	0.000	0.000	-0.006	0.012	0.001	0.000
H24	1.927	3.333	-0.951	0.000	0.000	0.000	-0.005	-0.014	0.017	0.000
H25	3.076	1.550	-2.063	0.000	0.000	0.000	-0.008	0.004	0.023	0.000
H26	0.141	3.342	-2.745	0.000	0.000	0.000	0.028	0.073	0.044	0.000
H27	0.763	1.870	-3.196	0.036	0.114	0.055	-1.716	-5.469	-2.703	0.417
H28	1.664	3.595	-4.630	0.000	0.000	0.000	0.001	0.000	0.001	0.000
H29	2.343	4.346	-3.173	0.000	0.000	0.000	0.006	-0.010	-0.026	0.000
H30	3.902	3.005	-4.207	0.000	0.000	0.000	-0.021	-0.017	0.015	0.000
H31	-2.708	-0.155	2.810	0.000	0.000	0.000	0.002	0.001	0.000	0.000
H32	-3.150	-2.415	3.728	0.000	0.000	0.000	-0.006	0.001	0.005	0.000

Sum of the work: 0.417 eV. Energy above the relaxed shape: 0.365 eV

OCC[C@H]1CC[C@@H](c2cccs2)CC1:

atom	x (Å)	y (Å)	z (Å)	dx (Å)	dy (Å)	dz (Å)	Fx (eV/Å)	Fy (eV/Å)	Fz (eV/Å)	work (eV)
O1	3.689	-0.108	1.987	-0.005	0.041	-0.051	0.026	-1.492	-0.810	0.010
C2	3.470	-1.518	1.389	-0.007	-0.084	-0.075	0.819	3.125	4.040	0.286
C3	2.039	-1.799	1.558	0.019	-0.009	-0.098	0.402	2.324	5.503	0.276
C4	1.101	-0.839	0.999	0.051	-0.029	-0.007	-2.613	1.666	-0.234	0.090
C5	1.339	-0.691	-0.487	0.041	-0.020	0.019	-2.942	2.672	0.211	0.085
C6	0.028	-0.218	-1.274	-0.011	0.026	-0.002	1.866	-1.831	1.010	0.035
C7	-0.813	0.660	-0.408	0.015	-0.015	0.003	-0.209	-0.477	0.029	-0.002
C8	-1.880	1.293	-1.176	0.048	-0.042	0.007	-2.659	1.446	-1.357	0.099
C9	-2.228	2.622	-1.247	-0.002	-0.045	0.013	0.137	1.548	-0.273	0.037
C10	-3.410	2.946	-2.109	-0.053	-0.001	-0.031	3.010	-1.665	2.103	0.112
C11	-3.898	1.818	-2.635	0.003	0.001	-0.021	-0.634	0.013	-0.448	-0.004
S12	-3.099	0.431	-2.163	-0.056	0.015	-0.037	1.545	-1.229	0.836	0.068
C13	-1.350	-0.124	0.780	0.015	-0.008	-0.022	-0.064	-1.493	0.621	0.001
C14	-0.413	-1.263	1.254	-0.015	-0.043	0.009	2.063	2.186	-3.812	0.080
H15	4.619	0.122	1.846	-0.001	0.047	-0.093	-0.422	-0.218	0.014	0.006
H16	4.151	-2.134	1.989	0.043	0.049	0.038	-0.405	-0.322	-0.658	0.029
H17	3.686	-1.418	0.404	-0.043	0.003	0.005	1.150	-0.136	-2.967	0.032
H18	1.802	-1.812	2.707	-0.014	0.033	-0.020	0.623	-0.343	-1.818	-0.008
H19	1.917	-2.723	1.214	0.065	0.068	-0.029	-1.075	-4.044	-1.530	0.150
H20	1.169	0.166	1.472	-0.038	0.002	-0.003	0.427	-0.716	-0.101	0.009
H21	2.016	0.104	-0.667	-0.077	0.046	0.010	1.110	0.569	-0.050	0.030
H22	1.725	-1.568	-0.839	0.070	0.057	0.066	0.864	-2.326	-1.390	0.082
H23	0.378	0.241	-2.160	0.071	-0.013	0.044	0.060	0.784	-0.922	0.023
H24	-0.516	-1.092	-1.583	0.038	0.029	-0.036	-0.501	-0.433	-0.127	0.014
H25	-0.195	1.459	-0.060	-0.005	-0.026	-0.014	0.475	0.659	0.396	0.013
H26	-1.590	3.438	-0.766	0.060	0.017	-0.022	-1.062	-1.266	-0.599	0.036
H27	-3.776	3.899	-2.232	-0.034	-0.039	0.031	-0.692	1.847	-0.367	0.030
H28	-4.702	1.697	-3.322	0.050	-0.033	-0.054	-0.511	0.074	-0.274	0.007
H29	-2.331	-0.568	0.592	0.001	-0.016	0.048	0.053	0.019	-0.513	0.012
H30	-1.553	0.491	1.624	-0.008	-0.090	0.002	0.067	1.016	0.620	0.045
H31	-0.565	-2.106	0.632	0.031	0.036	-0.058	-0.350	-1.156	-0.496	0.012
H32	-0.563	-1.509	2.217	-0.005	-0.056	-0.082	-0.560	-0.804	3.363	0.114

Sum of the work: 1.807 eV. Energy above the relaxed shape: 1.797 eV

ClC[C@@H]1C[C@H]1c1ccncc1:

atom	x (Å)	y (Å)	z (Å)	dx (Å)	dy (Å)	dz (Å)	Fx (eV/Å)	Fy (eV/Å)	Fz (eV/Å)	work (eV)
Cl1	0.438	1.790	4.014	-0.007	-0.016	-0.015	0.075	0.124	0.191	0.003
C2	-0.486	1.637	2.502	-0.020	0.028	0.003	0.501	-2.011	-0.201	0.033
C3	0.233	0.682	1.545	-0.014	-0.012	-0.015	-0.779	0.796	1.110	0.008
C4	1.300	1.225	0.679	-0.040	-0.007	-0.023	2.713	0.330	0.749	0.064
C5	0.027	0.908	0.078	0.016	0.025	0.001	-0.907	-1.307	-1.172	0.024
C6	-0.087	-0.282	-0.807	0.047	0.014	-0.003	-2.642	1.744	-1.106	0.048
C7	0.610	-1.419	-0.638	-0.024	0.033	0.016	2.503	-3.476	0.227	0.086
C8	0.463	-2.543	-1.497	0.035	-0.022	0.017	-3.554	3.884	-1.339	0.116
N9	-0.473	-2.541	-2.515	-0.002	-0.016	-0.012	1.189	-0.110	1.120	0.007
C10	-1.206	-1.435	-2.656	-0.006	-0.018	-0.012	0.913	1.111	1.567	0.022
C11	-1.072	-0.280	-1.843	-0.001	0.015	-0.009	1.304	-1.847	0.156	0.015
H12	-0.579	2.591	2.071	-0.007	-0.013	0.000	-0.059	1.241	-0.472	0.008
H13	-1.466	1.257	2.770	-0.019	0.027	-0.003	-0.031	0.003	0.019	0.000
H14	0.326	-0.336	1.891	-0.015	-0.005	-0.003	-0.046	-0.040	-0.066	-0.001
H15	1.564	2.261	0.804	-0.015	-0.020	0.004	-0.080	0.213	0.061	0.001
H16	2.196	0.610	0.495	0.019	0.020	0.020	-0.733	0.188	-0.071	0.006
H17	-0.590	1.726	-0.219	0.029	0.006	-0.025	-0.361	0.393	-0.070	0.003
H18	1.392	-1.566	0.141	0.007	-0.034	0.020	-0.704	0.497	-0.471	0.016
H19	0.992	-3.404	-1.438	-0.025	0.018	-0.033	1.685	-2.290	0.510	0.050
H20	-1.923	-1.418	-3.433	0.004	0.008	0.013	-0.635	-0.168	-0.721	0.007
H21	-1.709	0.546	-2.029	-0.012	-0.024	-0.023	-0.350	0.726	-0.021	0.006

Sum of the work: 0.523 eV. Energy above the relaxed shape: 0.514 eV